## Isomers, calculated (isolated molecules, 298.15 K)

### C17H25N3OS (±0.3 kcal/mol)

isomer: ΔH relative to the lowest isomer listed (kcal/mol)
CC(C)[C@H]1c2nccc(N)c2[C@H]1O[C@H]1CN[C@@H]2CCS[C@@H]2C1: 0.0
CC(C)[C@H]1c2nccc(N)c2[C@H]1O[C@H]1CN[C@H]2CCS[C@@H]2C1: 1.8
CC(C)[C@H]1c2nccc(N)c2[C@H]1O[C@H]1CN[C@@H]2CCS[C@H]2C1: 2.0
CC(C)[C@H]1c2nccc(N)c2[C@H]1O[C@@H]1CN[C@@H]2CCS[C@@H]2C1: 2.5

### C16H12BrN3O2S2 (±0.3 kcal/mol)

C=Cc1sc(C#CN2CCc3csc(/C=N/O)c32)c(Br)c1/C=N/O: 0.0
C=Cc1sc(C#CN2CCc3csc(/C=N\O)c32)c(Br)c1/C=N/O: 0.1
C=Cc1sc(C#CN2CCc3csc(/C=N\O)c32)c(Br)c1/C=N\O: 2.1
C=Cc1sc(C#CN2CCc3csc(/C=N/O)c32)c(Br)c1/C=N\O: 2.5

### C12H14O3 (±0.7 kcal/mol)

Cc1ccc(C(=O)/C=C\[C@H](O)CO)cc1: 0.0
CCC(=O)/C=C/[C@H](O)Oc1ccccc1: 5.0
COc1ccc([C@H](O)/C=C/C(C)=O)cc1: 10.7
O=C(/C=C/[C@H](O)c1ccco1)C1CCC1: 37.2

### C4H8N2O3 (±0.19 kcal/mol)

C[C@H]1NC[C@@H]([N+](=O)[O-])O1: 0.0
C[C@H]1NC[C@H]([N+](=O)[O-])O1: 1.1

### C6H6FNO2 (±0.2 kcal/mol)

C=C/C=C(\C(N)=O)C(=O)F: 0.0
C=C/C=C(/C(N)=O)C(=O)F: 0.6

### C14H11N3O (±0.3 kcal/mol)

Cc1nc(/N=C/c2ccc3ccccc3n2)co1: 0.0
Cc1nc(/N=C\c2ccc3ccccc3n2)co1: 8.8

### C13H14O4 (±0.7 kcal/mol)

Cc1ccc(CC(=O)C(=O)CCC(=O)O)cc1: 0.0
COC(=O)CC(=O)/C=C(\O)c1ccc(C)cc1: 5.0
CCC(=O)c1cccc(C(=O)C(=O)OC)c1C: 17.8
CC(=O)Oc1cccc(C(=O)OCC2CC2)c1: 19.6
C=CO[C@H](/C=C/CC(=O)O)Oc1ccccc1: 40.3

### C8H11ClN2 (±0.5 kcal/mol)

CC(C)c1ccnc(CCl)n1: 0.0
NCCNc1cccc(Cl)c1: 6.0